## Conformers (computed, isolated molecules, atoms numbered as in the SMILES, hydrogens last, from a machine-learned potential, ±0.1 kcal/mol)

### CN(/C=N\O)[C@@H]1CCC[C@@H]1CNB(O)O

conformer: shape | ΔE (kcal/mol)
- 1: C1-N2-C3-N4 40°; C3-N4-O5-H20 177°; C1-N2-C6-C7 45°; C9-C10-C11-N12 180°; C10-C11-N12-B13 -90° | 0.00
- 2: C1-N2-C3-N4 177°; C3-N4-O5-H20 -180°; C1-N2-C6-C7 29°; C9-C10-C11-N12 64°; C10-C11-N12-B13 -112° | 1.19

### CN(/C=N\O)[C@@H]1CCC[C@H]1CNB(O)O

- 1: C1-N2-C3-N4 -176°; C3-N4-O5-H20 170°; C1-N2-C6-C7 55°; C9-C10-C11-N12 174°; C10-C11-N12-B13 82°; hydrogen bond N12-H···O5 2.10 Å | 0.00
- 2: C1-N2-C3-N4 15°; C3-N4-O5-H20 174°; C1-N2-C6-C7 57°; C9-C10-C11-N12 179°; C10-C11-N12-B13 -158° | 5.22